Computed enthalpies of homolysis (gas phase, 298.15 K, from a machine-learned potential, ±0.5 kcal/mol)

**COC(=O)CCC(=O)[Si](C)(C)C**

bond	radicals formed	enthalpy of homolysis (kcal/mol)
C-O	C[O] (methoxy radical) + C[Si](C)(C)C(=O)CC[C]=O	101.4
C-H	[CH2][Si](C)(C)C(=O)CCC(=O)OC + [H] (hydrogen atom)	101.1
C-H	[CH2]OC(=O)CCC(=O)[Si](C)(C)C + [H] (hydrogen atom)	99.5
C-C	CO[C]=O + [CH2]CC(=O)[Si](C)(C)C	95.3
C-H	COC(=O)[CH]CC(=O)[Si](C)(C)C + [H] (hydrogen atom)	94.1
C-H	COC(=O)C[CH]C(=O)[Si](C)(C)C + [H] (hydrogen atom)	92.0
C-Si	COC(=O)CCC(=O)[Si](C)C + [CH3] (methyl radical)	89.6
C-O	[CH3] (methyl radical) + C[Si](C)(C)C(=O)CCC([O])=O	88.2
C-C	[CH2]C(=O)OC + [CH2]C(=O)[Si](C)(C)C	80.6
C-Si	COC(=O)CC[C]=O + C[Si](C)C	77.6
C-C	[CH2]CC(=O)OC + C[Si](C)(C)[C]=O	76.1

**COCC(=O)CCC(=O)CC#N**

bond	radicals formed	enthalpy of homolysis (kcal/mol)
C-C	[CH2]C(=O)CCC(=O)COC + [C]#N	113.9
C-H	[CH2]OCC(=O)CCC(=O)CC#N + [H] (hydrogen atom)	97.1
C-H	COCC(=O)C[CH]C(=O)CC#N + [H] (hydrogen atom)	94.1
C-H	COCC(=O)[CH]CC(=O)CC#N + [H] (hydrogen atom)	94.0
C-H	COCC(=O)CCC(=O)[CH]C#N + [H] (hydrogen atom)	90.2
C-C	[CH2]CC(=O)COC + N#CC[C]=O	89.1
C-C	COC[C]=O + [CH2]CC(=O)CC#N	86.7
C-O	[CH3] (methyl radical) + N#CCC(=O)CCC(=O)C[O]	83.8
C-H	CO[CH]C(=O)CCC(=O)CC#N + [H] (hydrogen atom)	83.6
C-C	[CH2]OC + N#CCC(=O)CC[C]=O	81.4
C-C	[CH2]C(=O)COC + [CH2]C(=O)CC#N	79.9
C-O	C[O] (methoxy radical) + [CH2]C(=O)CCC(=O)CC#N	78.5
C-C	COCC(=O)CC[C]=O + [CH2]C#N	77.0

**COc1ccc(C(=O)CCC(=O)C(C)=O)cc1**

bond	radicals formed	enthalpy of homolysis (kcal/mol)
C-H	COc1[c]cc(C(=O)CCC(=O)C(C)=O)cc1 + [H] (hydrogen atom)	112.6
C-H	COc1c[c]c(C(=O)CCC(=O)C(C)=O)cc1 + [H] (hydrogen atom)	111.6
C-O	C[O] (methoxy radical) + CC(=O)C(=O)CCC(=O)c1cc[c]cc1	103.3
C-C	COc1cc[c]cc1 + CC(=O)C(=O)CC[C]=O	102.0
C-H	[CH2]Oc1ccc(C(=O)CCC(=O)C(C)=O)cc1 + [H] (hydrogen atom)	98.2
C-H	[CH2]C(=O)C(=O)CCC(=O)c1ccc(OC)cc1 + [H] (hydrogen atom)	95.7
C-H	COc1ccc(C(=O)[CH]CC(=O)C(C)=O)cc1 + [H] (hydrogen atom)	92.7
C-H	COc1ccc(C(=O)C[CH]C(=O)C(C)=O)cc1 + [H] (hydrogen atom)	92.5
C-C	[CH2]CC(=O)c1ccc(OC)cc1 + CC(=O)[C]=O	86.4
C-C	COc1ccc([C]=O)cc1 + [CH2]CC(=O)C(C)=O	85.8
C-C	COc1ccc(C(=O)CCC(=O)[C]=O)cc1 + [CH3] (methyl radical)	85.7
C-C	[CH2]C(=O)c1ccc(OC)cc1 + [CH2]C(=O)C(C)=O	79.8
C-C	COc1ccc(C(=O)CC[C]=O)cc1 + C[C]=O (acetyl radical)	75.3
C-O	[CH3] (methyl radical) + CC(=O)C(=O)CCC(=O)c1ccc([O])cc1	67.0